Computed geometry (gas phase, Å, at the energy minimum):

N#CCc1cccnn1, C6H5N3

Rotational constants (GHz): 4.585, 1.104, 0.895

14
N#CCc1cccnn1 C6H5N3
N -2.5086 -0.7399 -2.3335
C -2.0753 0.0344 -1.5930
C -1.4914 0.9806 -0.6469
C -0.2534 0.4496 0.0393
C 0.2874 -0.8099 -0.2110
C 1.4203 -1.1498 0.4954
C 1.9202 -0.2097 1.3912
N 1.3633 0.9825 1.5926
N 0.2708 1.3103 0.9113
H -1.2417 1.9017 -1.1722
H -2.2348 1.2373 0.1066
H -0.1689 -1.4786 -0.9267
H 1.9077 -2.1045 0.3661
H 2.8045 -0.4039 1.9808

N#CCc1cnsc1C(F)F, C6H4F2N2S

Rotational constants (GHz): 1.185, 0.833, 0.538

15
N#CCc1cnsc1C(F)F C6H4F2N2S
N 1.8732 2.2797 -2.1637
C 1.0729 1.5426 -1.7748
C 0.0754 0.6091 -1.2540
C 0.3651 0.2059 0.1684
C 1.4430 0.6661 0.9633
N 1.5181 0.1877 2.1930
S 0.2804 -0.8478 2.4465
C -0.3947 -0.6788 0.8965
C -1.6179 -1.4045 0.4557
F -1.3381 -2.1773 -0.6278
F -2.5706 -0.5178 0.0612
H -0.9061 1.0776 -1.3218
H 0.0527 -0.2693 -1.8986
H 2.1928 1.3697 0.6300
H -2.0462 -2.0427 1.2260

N#CCc1nc(NC(=O)[C@@H]2CC[C@H]3C[C@@H](S)[C@@H](Cl)C[C@@]32C#N)no1, C15H16ClN5O2S

Rotational constants (GHz): 0.322, 0.140, 0.120

40
N#CCc1nc(NC(=O)[C@@H]2CC[C@H]3C[C@@H](S)[C@@H](Cl)C[C@@]32C#N)no1 C15H16ClN5O2S
N 0.5959 -5.9749 -2.7965
C 0.0161 -5.0170 -2.5136
C -0.7177 -3.8028 -2.1551
C -0.6729 -3.5338 -0.6894
N -0.2691 -2.4408 -0.1275
C -0.4493 -2.7311 1.2007
N -0.1915 -1.8463 2.2209
C 0.5438 -0.6669 2.2258
O 0.5771 -0.0172 3.2484
C 1.2414 -0.2477 0.9510
C 2.5054 0.6065 1.2223
C 2.3541 1.8832 0.3816
C 0.8500 2.0798 0.3975
C 0.1858 3.1489 -0.4495
C -1.3050 3.1542 -0.1121
S -2.2241 4.5258 -0.8521
C -1.9648 1.7891 -0.3272
Cl -2.1690 1.4336 -2.0764
C -1.2021 0.6490 0.3565
C 0.3060 0.6752 0.0793
C 0.6120 0.3136 -1.3161
N 0.9380 -0.0143 -2.3768
N -0.9377 -3.9196 1.4491
O -1.0965 -4.4601 0.1606
H -1.7536 -3.9075 -2.4780
H -0.2821 -2.9424 -2.6608
H -0.5624 -2.0968 3.1254
H 1.4877 -1.1327 0.3776
H 3.4069 0.0479 0.9821
H 2.5341 0.8662 2.2786
H 2.8934 2.7258 0.8101
H 2.7084 1.7343 -0.6400
H 0.5673 2.2556 1.4440
H 0.3330 2.9536 -1.5149
H 0.6017 4.1323 -0.2336
H -1.4005 3.3541 0.9607
H -2.0949 4.1210 -2.1207
H -2.9791 1.8219 0.0623
H -1.6467 -0.3025 0.0726
H -1.3386 0.7827 1.4334